Enthalpies of isomers of C9H13N3OS2, computed (gas phase, 298.15 K, ±0.2 kcal/mol):

{"isomer": "C1C[C@@H]2CC[C@@H]2S[C@H]1COc1nnsn1", "relative_enthalpy_kcal_per_mol": 0.0}
{"isomer": "C1C[C@@H]2CC[C@@H]2S[C@@H]1COc1nnsn1", "relative_enthalpy_kcal_per_mol": 0.8}
{"isomer": "C1C[C@@H]2CC[C@H]2S[C@H]1COc1nnsn1", "relative_enthalpy_kcal_per_mol": 3.3}
{"isomer": "C1C[C@@H]2CC[C@H]2S[C@@H]1COc1nnsn1", "relative_enthalpy_kcal_per_mol": 3.9}